# Bond strengths (calculated, gas phase, 298.15 K, some bonds left out, ±0.019 eV)

## O=C(O)C1CC1=O

| bond | radicals formed | bond dissociation enthalpy (eV) |
| --- | --- | --- |
| O-H | [O]C(=O)C1CC1=O + [H] (hydrogen atom) | 4.809 |
| C-O | O=[C]C1CC1=O + [OH] (hydroxyl radical) | 4.728 |

## C#CCC(=S)C#C

| bond | radicals formed | bond dissociation enthalpy (eV) |
| --- | --- | --- |
| C-H | [C]#CCC(=S)C#C + [H] (hydrogen atom) | 5.797 |
| C-H | [C]#CC(=S)CC#C + [H] (hydrogen atom) | 5.549 |
| C-C | C#CC[C]=S + [C]#C | 5.172 |
| C-C | [C]#C + C#CC([CH2])=S | 4.551 |
| C-H | C#C[CH]C(=S)C#C + [H] (hydrogen atom) | 3.265 |
| C-C | C#C[CH2] + C#C[C]=S | 2.794 |

## Cc1ccncc1C

| bond | radicals formed | bond dissociation enthalpy (eV) |
| --- | --- | --- |
| C-H | Cc1[c]cncc1C + [H] (hydrogen atom) | 4.894 |
| C-H | Cc1c[c]ncc1C + [H] (hydrogen atom) | 4.656 |
| C-H | Cc1[c]nccc1C + [H] (hydrogen atom) | 4.644 |
| C-C | Cc1[c]cncc1 + [CH3] (methyl radical) | 4.515 |
| C-C | [CH3] (methyl radical) + Cc1[c]ccnc1 | 4.485 |
| C-H | [CH2]c1ccncc1C + [H] (hydrogen atom) | 3.934 |
| C-H | [CH2]c1cnccc1C + [H] (hydrogen atom) | 3.898 |

## C[N+]([O-])=CS

| bond | radicals formed | bond dissociation enthalpy (eV) |
| --- | --- | --- |
| C-H | C[N+]([O-])=[C]S + [H] (hydrogen atom) | 4.750 |
| C-S | [CH]=[N+](C)[O-] + [SH] (sulfanyl radical) | 4.126 |
| C-H | [CH2][N+]([O-])=CS + [H] (hydrogen atom) | 4.022 |
| S-H | C[N+]([O-])=C[S] + [H] (hydrogen atom) | 3.095 |